Vibrations, computed (gas phase, harmonic)

CCCC(OC(C)=O)OC(C)=O, C8H14O4

Frequencies (harmonic, cm-1): 35, 58, 60, 70, 75, 84, 93, 94, 196, 203, 242, 253, 298, 323, 354, 479, 512, 535, 605, 612, 651, 679, 752, 850, 918, 932, 955, 980, 1006, 1044, 1048, 1072, 1073, 1080, 1131, 1161, 1198, 1254, 1275, 1296, 1310, 1338, 1391, 1395, 1410, 1418, 1420, 1436, 1480, 1481, 1485, 1487, 1488, 1503, 1509, 1518, 1803, 1818, 3036, 3037, 3048, 3066, 3067, 3076, 3099, 3113, 3119, 3128, 3142, 3143, 3183, 3183
Zero-point energy: 136.8 kcal/mol
Entropy at 298.15 K (vibrations below 60 cm^-1 counted as 60): 511.6 J/(mol K)
Rotational constants (GHz): 0.864, 0.744, 0.447

CCC[C@H](OC(C)=O)OC(F)(F)F, C7H11F3O3

Frequencies (harmonic, cm-1): 24, 45, 54, 57, 87, 97, 113, 161, 218, 238, 257, 299, 335, 410, 430, 458, 510, 528, 594, 628, 643, 679, 689, 765, 855, 879, 913, 949, 977, 1026, 1040, 1072, 1089, 1125, 1141, 1175, 1205, 1246, 1264, 1287, 1313, 1321, 1367, 1383, 1399, 1417, 1428, 1454, 1479, 1487, 1489, 1502, 1513, 1523, 1817, 3038, 3048, 3054, 3067, 3085, 3104, 3115, 3122, 3141, 3143, 3185
Zero-point energy: 116.6 kcal/mol
Entropy at 298.15 K (vibrations below 60 cm^-1 counted as 60): 500.4 J/(mol K)
Rotational constants (GHz): 0.982, 0.600, 0.458

CCC[C@H](OC)OC(C)=O, C7H14O3

Frequencies (harmonic, cm-1): 42, 57, 71, 84, 87, 134, 151, 206, 227, 250, 300, 325, 366, 435, 541, 568, 612, 648, 748, 840, 919, 938, 950, 1010, 1036, 1059, 1072, 1093, 1142, 1162, 1185, 1198, 1240, 1276, 1279, 1311, 1334, 1391, 1397, 1417, 1420, 1440, 1479, 1484, 1487, 1491, 1499, 1503, 1509, 1518, 1518, 1799, 3024, 3033, 3036, 3050, 3064, 3067, 3072, 3092, 3102, 3113, 3118, 3139, 3152, 3181
Zero-point energy: 130.8 kcal/mol
Entropy at 298.15 K (vibrations below 60 cm^-1 counted as 60): 465.2 J/(mol K)
Rotational constants (GHz): 1.577, 0.882, 0.643

COC(=O)[C@H](CC(C)=O)OC(C)=O, C8H12O5

Frequencies (harmonic, cm-1): 41, 51, 64, 67, 86, 93, 103, 126, 149, 180, 214, 216, 281, 307, 343, 379, 462, 475, 526, 583, 608, 644, 683, 772, 797, 847, 921, 942, 976, 1003, 1033, 1050, 1071, 1098, 1129, 1185, 1201, 1222, 1247, 1275, 1300, 1356, 1379, 1393, 1410, 1414, 1444, 1474, 1481, 1481, 1486, 1487, 1496, 1507, 1782, 1792, 1811, 3043, 3058, 3066, 3067, 3086, 3107, 3114, 3143, 3152, 3166, 3183, 3183
Zero-point energy: 124.8 kcal/mol
Entropy at 298.15 K (vibrations below 60 cm^-1 counted as 60): 518.2 J/(mol K)
Rotational constants (GHz): 0.959, 0.656, 0.486

COC(=O)[C@H](CCc1ccccc1)OC(C)=O, C13H16O4

Frequencies (harmonic, cm-1): 17, 30, 33, 43, 61, 84, 97, 107, 121, 152, 184, 196, 231, 256, 339, 356, 360, 376, 411, 418, 498, 516, 586, 603, 629, 663, 700, 712, 753, 762, 792, 839, 860, 906, 927, 961, 984, 988, 996, 1006, 1020, 1025, 1041, 1050, 1071, 1086, 1120, 1137, 1173, 1186, 1198, 1206, 1221, 1231, 1241, 1256, 1283, 1329, 1340, 1356, 1376, 1398, 1404, 1416, 1480, 1480, 1485, 1487, 1488, 1497, 1499, 1509, 1533, 1633, 1655, 1806, 1816, 3046, 3054, 3066, 3068, 3092, 3102, 3112, 3142, 3151, 3165, 3170, 3182, 3183, 3186, 3196, 3208
Zero-point energy: 170.4 kcal/mol
Entropy at 298.15 K (vibrations below 60 cm^-1 counted as 60): 564.3 J/(mol K)
Rotational constants (GHz): 0.636, 0.321, 0.262